# Enthalpies of isomers (calculated, gas phase, 298.15 K)

## C6H10O4S (±0.009 eV)

isomer,enthalpy above the lowest of these (eV)
CC(=O)O/C=C(/C)S(C)(=O)=O,0.136
CC(=O)O/C=C(\C)S(C)(=O)=O,0.000

## C12H13FN5OPS (±0.013 eV)

isomer,enthalpy above the lowest of these (eV)
C#Cc1cc([C@@H](F)Nc2nsc([P@](C)CC(C)=O)n2)n[nH]1,0.029
C#Cc1cc([C@@H](F)Nc2nsc([P@@](C)CC(C)=O)n2)n[nH]1,0.000

## C17H20N4 (±0.04 eV)

isomer,enthalpy above the lowest of these (eV)
c1ccc2c(c1)C[C@@H]1CNC[C@@H](CCc3ccnnn3)[C@H]21,2.309
C(=C\[C@@H]1CC[C@H]2c3nnccc3CC[C@@H]2C1)/c1cn[nH]c1,1.980
C(=N\[C@@]12CCCN[C@@H]1CCC2)/c1cnc2ccccc2n1,0.955
CN(C)c1cc2ccccc2n1CCCc1ncccn1,0.836
CN(C)c1cc(CCCc2ncc[nH]2)c2ccncc2c1,0.592
C(=N\C1CCCCC1)/c1nc2c(c3ncncc13)CCC2,0.488
CC(C)(CCCc1nccc2[nH]cnc12)c1ccncc1,0.072
Cn1cnc(CCCc2cc3c(c4[nH]cnc24)CCC3)c1,0.000

## C16H20 (±0.03 eV)

isomer,enthalpy above the lowest of these (eV)
C1=C[C@@H](c2ccccc2)[C@H](C2CCC2)CC1,0.369
Cc1ccc([C@@H]2CCC=C[C@H]2C2CC2)cc1,0.363
C=CC[C@@H]1C=CCC[C@H]1Cc1ccccc1,0.205
CC(C)[C@H]1C=C[C@@H](Cc2ccccc2)C=C1,0.003
C=C(C)[C@@H]1CCC=C[C@H]1c1ccc(C)cc1,0.000

## C5H8O2 (±0.007 eV)

isomer,enthalpy above the lowest of these (eV)
O=CC/C=C\CO,0.001
O=CC/C=C/CO,0.000

## C12H9FO2 (±0.03 eV)

isomer,enthalpy above the lowest of these (eV)
C#CCC(=O)C(=O)Cc1ccc(F)cc1,1.454
C#C/C=C/C(=O)OCc1ccc(F)cc1,1.364
C#CC(=O)CCC(=O)c1ccc(F)cc1,1.251
Fc1ccc([C@@H]2O[C@H]2c2ccco2)cc1,1.116
O=C(Cc1ccco1)c1ccc(F)cc1,0.000

## C3H4BN3O4 (±0.02 eV)

isomer,enthalpy above the lowest of these (eV)
O=[N+]([O-])c1cc(B(O)O)[nH]n1,3.865
O=C(O)n1cnnc1B(O)O,0.536
O=C(O)OB(O)n1cnnc1,0.000

## C4H7BrN2 (±0.014 eV)

isomer,enthalpy above the lowest of these (eV)
NC/C=C/C=N/Br,1.566
[N-]=[N+]=CCCCBr,1.538
NC/N=C/C=C/Br,1.041
N#C[C@@H](CN)CBr,0.142
N#CC[C@@H](Br)CN,0.053
N#CC[C@@H](N)CBr,0.000